## Tautomers, computed (gas phase, 298.15 K, machine-learned potential, ±3 kJ/mol)

tautomer A: tautomer B, ΔH (A to B) (kJ/mol), ΔG (A to B) (kJ/mol)
O=C1OC([N+](=O)[O-])CC1c1ccccc1: O=C1OC(=[N+]([O-])O)CC1c1ccccc1, 70, 69
O=C1OC([N+](=O)[O-])CC1c1ccccc1: [O-][N+](O)=C1CC(c2ccccc2)=C(O)O1, 138, 136
O=C1OC([N+](=O)[O-])CC1c1ccccc1: O=[N+]([O-])C1CC(c2ccccc2)=C(O)O1, 76, 76
O=C1OC([N+](=O)[O-])CC1c1ccccc1: O=C1OC([NH+]([O-])O)=CC1c1ccccc1, 160, 158